Computed bond lengths and angles (gas phase, atoms numbered as in the SMILES, hydrogens last)

N[C@H]1CCCO[C@H]1CNc1ccc2ccccc2c1

bond: length (Å)
N1-C2: 1.460
C2-C3: 1.522
C3-C4: 1.524
C4-C5: 1.516
C5-O6: 1.423
O6-C7: 1.426
C7-C8: 1.524
C8-N9: 1.444
N9-C10: 1.384
C10:C11: 1.424
C11:C12: 1.364
C12:C13: 1.419
C13:C14: 1.413
C14:C15: 1.373
C15:C16: 1.411
C16:C17: 1.373
C17:C18: 1.417
C18:C19: 1.418
C7-C2: 1.530
C19:C10: 1.379
C18:C13: 1.417

angle: value (degrees)
N1-C2-C3: 110.0
N1-C2-C7: 109.7
C3-C2-C7: 111.0
C2-C3-C4: 110.0
C3-C4-C5: 109.9
C4-C5-O6: 111.3
C5-O6-C7: 113.5
O6-C7-C8: 111.6
O6-C7-C2: 110.1
C8-C7-C2: 113.9
C7-C8-N9: 108.4
C8-N9-C10: 119.9
N9-C10-C11: 118.0
N9-C10-C19: 122.9

C[C@H]1C[C@H](OC(F)(F)F)[C@H]2CCCC[C@H]21

bond: length (Å)
C1-C2: 1.518
C2-C3: 1.527
C3-C4: 1.515
C4-O5: 1.457
O5-C6: 1.330
C6-F7: 1.343
C6-F8: 1.322
C6-F9: 1.342
C4-C10: 1.538
C10-C11: 1.527
C11-C12: 1.523
C12-C13: 1.543
C13-C14: 1.530
C14-C15: 1.526
C15-C2: 1.542
C15-C10: 1.560

angle: value (degrees)
C1-C2-C3: 114.3
C1-C2-C15: 116.2
C3-C2-C15: 102.9
C2-C3-C4: 103.3
C3-C4-O5: 106.3
C3-C4-C10: 105.4
O5-C4-C10: 110.8
C4-O5-C6: 115.3
O5-C6-F7: 113.1
O5-C6-F8: 108.8
O5-C6-F9: 112.8
F7-C6-F8: 108.1
F7-C6-F9: 105.9
F8-C6-F9: 107.9

C[C@H]1C[C@H](OC(F)(F)F)[C@H]2CCCC[C@@H]21

bond: length (Å)
C1-C2: 1.518
C2-C3: 1.546
C3-C4: 1.542
C4-O5: 1.447
O5-C6: 1.332
C6-F7: 1.341
C6-F8: 1.341
C6-F9: 1.322
C4-C10: 1.515
C10-C11: 1.516
C11-C12: 1.530
C12-C13: 1.529
C13-C14: 1.530
C14-C15: 1.517
C15-C2: 1.529
C15-C10: 1.523

angle: value (degrees)
C1-C2-C3: 113.7
C1-C2-C15: 114.5
C3-C2-C15: 103.1
C2-C3-C4: 106.0
C3-C4-O5: 113.1
C3-C4-C10: 105.3
O5-C4-C10: 108.8
C4-O5-C6: 115.4
O5-C6-F7: 112.7
O5-C6-F8: 112.9
O5-C6-F9: 108.7
F7-C6-F8: 106.1
F7-C6-F9: 107.9
F8-C6-F9: 108.2

CSc1cc(CO)cc(C(C)C)c1

bond: length (Å)
C1-S2: 1.795
S2-C3: 1.758
C3:C4: 1.388
C4:C5: 1.399
C5-C6: 1.505
C6-O7: 1.422
C5:C8: 1.386
C8:C9: 1.401
C9-C10: 1.511
C10-C11: 1.528
C10-C12: 1.527
C9:C13: 1.385
C13:C3: 1.403

angle: value (degrees)
C1-S2-C3: 102.6
S2-C3-C4: 124.4
S2-C3-C13: 116.2
C4-C3-C13: 119.5
C3-C4-C5: 119.9
C4-C5-C6: 119.1
C4-C5-C8: 120.0
C6-C5-C8: 120.8
C5-C6-O7: 112.7
C5-C8-C9: 120.8
C8-C9-C10: 120.9
C8-C9-C13: 118.6
C10-C9-C13: 120.5
C9-C10-C11: 111.3

CO[C@](C)(O[C@H]1CS1)S(N)(=O)=O

bond: length (Å)
C1-O2: 1.427
O2-C3: 1.386
C3-C4: 1.512
C3-O5: 1.399
O5-C6: 1.392
C6-C7: 1.469
C7-S8: 1.822
C3-S9: 1.865
S9-N10: 1.623
S9=O11: 1.430
S9=O12: 1.426
S8-C6: 1.825

angle: value (degrees)
C1-O2-C3: 117.7
O2-C3-C4: 114.0
O2-C3-O5: 107.5
O2-C3-S9: 110.0
C4-C3-O5: 106.2
C4-C3-S9: 109.6
O5-C3-S9: 109.2
C3-O5-C6: 118.2
O5-C6-C7: 113.7
O5-C6-S8: 118.5
C7-C6-S8: 66.1
C6-C7-S8: 66.4
C7-S8-C6: 47.5
C3-S9-N10: 106.1

CO[C@](C)(O[C@@H]1CS1)S(N)(=O)=O

bond: length (Å)
C1-O2: 1.429
O2-C3: 1.396
C3-C4: 1.513
C3-O5: 1.402
O5-C6: 1.387
C6-C7: 1.468
C7-S8: 1.819
C3-S9: 1.837
S9-N10: 1.629
S9=O11: 1.423
S9=O12: 1.428
S8-C6: 1.822

angle: value (degrees)
C1-O2-C3: 117.9
O2-C3-C4: 115.8
O2-C3-O5: 106.6
O2-C3-S9: 108.2
C4-C3-O5: 113.7
C4-C3-S9: 108.8
O5-C3-S9: 102.7
C3-O5-C6: 115.4
O5-C6-C7: 114.9
O5-C6-S8: 119.1
C7-C6-S8: 66.1
C6-C7-S8: 66.3
C7-S8-C6: 47.6
C3-S9-N10: 104.9